# Isomers, calculated (gas phase, 298.15 K, ±0.012 eV)

## C5H12N2OSi

{"isomer": "C/N=C(\\[SiH3])CNC(C)=O", "enthalpy_above_the_lowest_of_these_ev": 0.000}
{"isomer": "C/N=C(/[SiH3])CNC(C)=O", "enthalpy_above_the_lowest_of_these_ev": 0.152}

## C6H9N

{"isomer": "CC#C/C(C)=C\\N", "enthalpy_above_the_lowest_of_these_ev": 0.000}
{"isomer": "C=C(C)C=C=CN", "enthalpy_above_the_lowest_of_these_ev": 0.269}
{"isomer": "NC=C=CC1CC1", "enthalpy_above_the_lowest_of_these_ev": 0.820}

## C12H14N2O3

{"isomer": "CC(=O)NC(=O)/C=C/[C@H](O)c1ccc(N)cc1", "enthalpy_above_the_lowest_of_these_ev": 0.000}
{"isomer": "CC(=O)NC(=O)/C=C\\[C@H](O)c1ccc(N)cc1", "enthalpy_above_the_lowest_of_these_ev": 0.089}

## C11H21BO5

{"isomer": "COC(=O)[C@H]1C[C@H]([C@H](C)CO)CC[C@H]1B(O)O", "enthalpy_above_the_lowest_of_these_ev": 0.000}
{"isomer": "COC(=O)[C@H]1C[C@H]([C@@H](C)CO)CC[C@H]1B(O)O", "enthalpy_above_the_lowest_of_these_ev": 0.022}
{"isomer": "COC(=O)[C@H]1C[C@@H]([C@H](C)CO)CC[C@H]1B(O)O", "enthalpy_above_the_lowest_of_these_ev": 0.092}
{"isomer": "COC(=O)[C@H]1C[C@H]([C@@H](C)CO)CC[C@@H]1B(O)O", "enthalpy_above_the_lowest_of_these_ev": 0.146}